# Calculated bond dissociation enthalpies (isolated molecules, 298.15 K, from a machine-learned potential, ±2 kJ/mol)

## O=Cc1cccc(OCC(=O)O)c1

| bond | radicals formed | bond dissociation enthalpy (kJ/mol) |
| --- | --- | --- |
| C-O | [O]c1cccc(C=O)c1 + [CH2]C(=O)O | 256 |
| C-C | [CH2]Oc1cccc(C=O)c1 + O=[C]O | 367 |
| C-H | O=Cc1cccc(O[CH]C(=O)O)c1 + hydrogen atom ([H]) | 376 |
| C-H | O=[C]c1cccc(OCC(=O)O)c1 + hydrogen atom ([H]) | 382 |
| C-C | formyl radical ([CH]=O) + O=C(O)COc1c[c]ccc1 | 418 |
| C-O | O=Cc1c[c]ccc1 + [O]CC(=O)O | 429 |
| C-O | O=[C]COc1cccc(C=O)c1 + hydroxyl radical ([OH]) | 457 |
| O-H | [O]C(=O)COc1cccc(C=O)c1 + hydrogen atom ([H]) | 466 |
| C-H | O=Cc1c[c]cc(OCC(=O)O)c1 + hydrogen atom ([H]) | 473 |
| C-H | O=Cc1cc[c]c(OCC(=O)O)c1 + hydrogen atom ([H]) | 474 |
| C-H | O=Cc1[c]ccc(OCC(=O)O)c1 + hydrogen atom ([H]) | 479 |
| C-H | O=Cc1[c]c(OCC(=O)O)ccc1 + hydrogen atom ([H]) | 480 |

## O=Cc1cccc(OCC(F)(F)F)c1

| bond | radicals formed | bond dissociation enthalpy (kJ/mol) |
| --- | --- | --- |
| C-O | [O]c1cccc(C=O)c1 + [CH2]C(F)(F)F | 281 |
| C-H | O=[C]c1cccc(OCC(F)(F)F)c1 + hydrogen atom ([H]) | 383 |
| C-C | [CH2]Oc1cccc(C=O)c1 + F[C](F)F | 398 |
| C-H | O=Cc1cccc(O[CH]C(F)(F)F)c1 + hydrogen atom ([H]) | 410 |
| C-C | formyl radical ([CH]=O) + FC(F)(F)COc1c[c]ccc1 | 416 |
| C-O | O=Cc1c[c]ccc1 + [O]CC(F)(F)F | 428 |
| C-H | O=Cc1c[c]cc(OCC(F)(F)F)c1 + hydrogen atom ([H]) | 474 |
| C-H | O=Cc1cc[c]c(OCC(F)(F)F)c1 + hydrogen atom ([H]) | 476 |
| C-H | O=Cc1[c]ccc(OCC(F)(F)F)c1 + hydrogen atom ([H]) | 479 |
| C-H | O=Cc1[c]c(OCC(F)(F)F)ccc1 + hydrogen atom ([H]) | 479 |
| C-F | O=Cc1cccc(OC[C](F)F)c1 + fluorine atom ([F]) | 532 |

## O=Cc1cccc(OCC2CC2)c1

| bond | radicals formed | bond dissociation enthalpy (kJ/mol) |
| --- | --- | --- |
| C-O | [O]c1cccc(C=O)c1 + [CH2]C1CC1 | 279 |
| C-H | O=[C]c1cccc(OCC2CC2)c1 + hydrogen atom ([H]) | 382 |
| C-H | O=Cc1cccc(O[CH]C2CC2)c1 + hydrogen atom ([H]) | 398 |
| C-C | [CH2]Oc1cccc(C=O)c1 + [CH]1CC1 | 410 |
| C-C | formyl radical ([CH]=O) + [c]1cccc(OCC2CC2)c1 | 417 |
| C-O | O=Cc1c[c]ccc1 + [O]CC1CC1 | 429 |
| C-H | O=Cc1cccc(OC[C]2CC2)c1 + hydrogen atom ([H]) | 450 |
| C-H | O=Cc1cccc(OCC2[CH]C2)c1 + hydrogen atom ([H]) | 456 |
| C-H | O=Cc1c[c]cc(OCC2CC2)c1 + hydrogen atom ([H]) | 473 |
| C-H | O=Cc1cc[c]c(OCC2CC2)c1 + hydrogen atom ([H]) | 475 |
| C-H | O=Cc1[c]c(OCC2CC2)ccc1 + hydrogen atom ([H]) | 478 |
| C-H | O=Cc1[c]ccc(OCC2CC2)c1 + hydrogen atom ([H]) | 479 |